**Geometry (computed, isolated molecules, Å, at the energy minimum)**

CP(C)[C@@H]1C[C@@H]([P@@](C)C/N=C/c2cc3nnccc3[nH]2)[C@@H](N)O1, C15H23N5OP2:

46
C15H23N5OP2
C -1.03 -1.22 -3.29
P -0.33 -0.29 -1.87
C 0.52 1.06 -2.78
C -1.87 0.63 -1.38
C -1.64 1.52 -0.17
C -1.83 0.52 0.97
P -2.08 1.26 2.64
C -2.09 -0.29 3.63
C -0.32 1.80 2.97
N 0.66 0.91 2.41
C 1.43 1.38 1.50
C 2.30 0.52 0.74
C 3.13 0.82 -0.31
C 3.64 -0.42 -0.79
N 4.46 -0.66 -1.81
N 4.78 -1.91 -2.08
C 4.27 -2.91 -1.33
C 3.42 -2.75 -0.25
C 3.08 -1.44 0.03
N 2.30 -0.84 0.96
C -3.00 -0.32 0.46
N -4.28 0.15 0.92
O -2.87 -0.31 -0.97
H -0.23 -1.77 -3.79
H -1.76 -1.94 -2.92
H -1.52 -0.56 -4.01
H 1.41 0.65 -3.27
H -0.13 1.51 -3.54
H 0.85 1.83 -2.09
H -2.26 1.18 -2.24
H -0.65 1.98 -0.16
H -2.38 2.32 -0.12
H -0.96 -0.13 1.00
H -3.02 -0.82 3.42
H -1.24 -0.93 3.40
H -2.07 -0.04 4.69
H -0.22 1.81 4.06
H -0.20 2.83 2.61
H 1.42 2.44 1.23
H 3.33 1.80 -0.71
H 4.59 -3.89 -1.63
H 3.05 -3.60 0.31
H 1.68 -1.28 1.63
H -2.91 -1.36 0.77
H -5.02 -0.37 0.49
H -4.41 1.13 0.68

Rotational constants (GHz): 0.348, 0.157, 0.128

CP(C)[C@@H]1C[C@@H]([P@@](C)C/N=C\c2cc3nnccc3[nH]2)[C@H](N)O1, C15H23N5OP2:

46
C15H23N5OP2
C 1.41 3.42 4.60
P 0.67 1.85 4.01
C -1.08 2.13 4.48
C 0.56 2.29 2.20
C -0.12 1.21 1.36
C 1.03 0.23 1.15
P 0.91 -0.76 -0.40
C 2.27 -1.96 -0.14
C -0.51 -1.88 -0.01
N -1.78 -1.18 0.12
C -2.52 -0.98 -0.89
C -2.31 -1.30 -2.31
C -3.29 -1.61 -3.23
C -2.62 -1.81 -4.47
N -3.14 -2.15 -5.66
N -2.31 -2.25 -6.69
C -0.99 -2.02 -6.52
C -0.38 -1.68 -5.33
C -1.24 -1.58 -4.25
N -1.07 -1.30 -2.93
C 2.29 1.12 1.16
N 3.34 0.51 1.93
O 1.87 2.40 1.65
H 2.41 3.52 4.18
H 1.48 3.40 5.68
H 0.81 4.28 4.29
H -1.46 3.08 4.09
H -1.16 2.15 5.57
H -1.71 1.32 4.11
H 0.08 3.27 2.10
H -0.44 1.65 0.41
H -0.98 0.75 1.83
H 1.09 -0.46 2.00
H 2.26 -2.70 -0.95
H 2.17 -2.47 0.81
H 3.22 -1.44 -0.16
H -0.53 -2.65 -0.79
H -0.31 -2.37 0.95
H -3.49 -0.52 -0.69
H -4.34 -1.70 -3.03
H -0.41 -2.12 -7.43
H 0.69 -1.51 -5.26
H -0.24 -0.91 -2.51
H 2.68 1.30 0.16
H 4.15 1.11 1.96
H 3.03 0.36 2.88

Rotational constants (GHz): 0.540, 0.089, 0.083

CP(C)[C@@H]1C[C@@H]([P@](C)C/N=C/c2cc3nnccc3[nH]2)[C@@H](N)O1, C15H23N5OP2:

46
C15H23N5OP2
C 2.29 1.44 -0.82
P 2.99 2.63 0.39
C 2.52 4.20 -0.44
C 1.66 2.58 1.68
C 1.59 1.21 2.40
C 0.25 0.63 1.92
P -0.50 -0.57 3.10
C 0.47 -2.06 2.62
C -2.09 -0.92 2.20
N -1.90 -1.09 0.78
C -2.00 -2.26 0.30
C -1.72 -2.48 -1.11
C -1.77 -3.63 -1.85
C -1.38 -3.26 -3.18
N -1.26 -4.03 -4.27
N -0.87 -3.46 -5.39
C -0.61 -2.14 -5.42
C -0.71 -1.27 -4.34
C -1.11 -1.87 -3.17
N -1.33 -1.42 -1.90
C -0.58 1.88 1.67
N -1.24 2.34 2.87
O 0.36 2.81 1.12
H 2.38 0.42 -0.45
H 1.25 1.66 -1.04
H 2.87 1.50 -1.75
H 2.72 5.04 0.22
H 1.46 4.20 -0.71
H 3.12 4.32 -1.34
H 1.89 3.37 2.39
H 1.59 1.35 3.48
H 2.43 0.57 2.15
H 0.39 0.14 0.95
H 1.49 -1.95 2.97
H 0.05 -2.94 3.11
H 0.48 -2.23 1.54
H -2.55 -1.80 2.68
H -2.72 -0.05 2.38
H -2.27 -3.14 0.89
H -2.04 -4.62 -1.51
H -0.30 -1.77 -6.39
H -0.48 -0.22 -4.44
H -1.24 -0.49 -1.55
H -1.33 1.73 0.91
H -0.59 2.43 3.64
H -1.66 3.24 2.71

Rotational constants (GHz): 0.297, 0.127, 0.098

O=C(O)c1c[nH]c2cc(S)ccc12, C9H7NO2S:

20
C9H7NO2S
O 0.93 -3.17 -0.31
C -0.07 -2.74 -0.83
O -0.89 -3.52 -1.58
C -0.52 -1.36 -0.75
C -1.66 -0.84 -1.32
N -1.75 0.48 -1.01
C -0.67 0.85 -0.23
C -0.36 2.09 0.33
C 0.80 2.17 1.07
S 1.25 3.75 1.73
C 1.62 1.04 1.26
C 1.29 -0.19 0.73
C 0.12 -0.29 -0.04
H -0.49 -4.40 -1.56
H -2.40 -1.33 -1.92
H -2.49 1.09 -1.31
H -1.01 2.95 0.20
H 1.84 3.30 2.84
H 2.53 1.15 1.84
H 1.92 -1.05 0.88

Rotational constants (GHz): 1.951, 0.377, 0.316

CC(C)/C=C\[C@@H](C=O)P(C)C, C9H17OP:

28
C9H17OP
C -2.23 2.15 0.42
C -1.49 1.06 -0.35
C -2.30 0.65 -1.59
C -1.26 -0.12 0.54
C -0.10 -0.49 1.11
C 1.21 0.18 0.95
C 2.01 0.24 2.23
O 1.84 -0.50 3.17
P 2.40 -0.63 -0.28
C 1.35 -0.60 -1.78
C 2.20 -2.39 0.20
H -2.43 3.02 -0.22
H -1.65 2.49 1.28
H -3.19 1.78 0.79
H -0.54 1.47 -0.69
H -3.26 0.24 -1.29
H -1.77 -0.10 -2.17
H -2.48 1.52 -2.23
H -2.14 -0.71 0.77
H -0.10 -1.36 1.76
H 1.12 1.20 0.58
H 2.82 0.98 2.23
H 1.84 -1.22 -2.54
H 1.27 0.41 -2.17
H 0.36 -1.00 -1.58
H 2.54 -2.54 1.22
H 2.83 -2.99 -0.46
H 1.17 -2.73 0.11

Rotational constants (GHz): 1.255, 0.619, 0.481